Effects of one substituent (calculated, gas phase, 298.15 K, machine-learned potential, ±2 kJ/mol)

Bond dissociation enthalpy

| substituent | molecule | product | bond dissociation enthalpy (kJ/mol) |
| --- | --- | --- | --- |
| vinyl | C=CCS(=O)(=O)NCSC | C=C[CH]S(=O)(=O)NCSC + [H] | 369 |
| dimethylamino | CSCNS(=O)(=O)CN(C)C | CSCNS(=O)(=O)[CH]N(C)C + [H] | 380 |
| amino | CSCNS(=O)(=O)CN | CSCNS(=O)(=O)[CH]N + [H] | 381 |
| ethynyl | C#CCS(=O)(=O)NCSC | C#C[CH]S(=O)(=O)NCSC + [H] | 383 |
| mercapto | CSCNS(=O)(=O)CS | CSCNS(=O)(=O)[CH]S + [H] | 389 |
| phenyl | CSCNS(=O)(=O)Cc1ccccc1 | CSCNS(=O)(=O)[CH]c1ccccc1 + [H] | 390 |
| acetamido | CSCNS(=O)(=O)CNC(C)=O | CSCNS(=O)(=O)[CH]NC(C)=O + [H] | 394 |
| hydroxy | CSCNS(=O)(=O)CO | CSCNS(=O)(=O)[CH]O + [H] | 397 |
| methylthio | CSCNS(=O)(=O)CSC | CS[CH]S(=O)(=O)NCSC + [H] | 397 |
| methoxy | COCS(=O)(=O)NCSC | CO[CH]S(=O)(=O)NCSC + [H] | 402 |
| cyano | CSCNS(=O)(=O)CC#N | CSCNS(=O)(=O)[CH]C#N + [H] | 402 |
| formyl | CSCNS(=O)(=O)CC=O | CSCNS(=O)(=O)[CH]C=O + [H] | 402 |
| chloro | CSCNS(=O)(=O)CCl | CSCNS(=O)(=O)[CH]Cl + [H] | 409 |
| cyclopropyl | CSCNS(=O)(=O)CC1CC1 | CSCNS(=O)(=O)[CH]C1CC1 + [H] | 410 |
| carbamoyl | CSCNS(=O)(=O)CC(N)=O | CSCNS(=O)(=O)[CH]C(N)=O + [H] | 413 |
| methoxycarbonyl | COC(=O)CS(=O)(=O)NCSC | COC(=O)[CH]S(=O)(=O)NCSC + [H] | 413 |
| bromo | CSCNS(=O)(=O)CBr | CSCNS(=O)(=O)[CH]Br + [H] | 414 |
| acetyl | CSCNS(=O)(=O)CC(C)=O | CSCNS(=O)(=O)[CH]C(C)=O + [H] | 414 |
| nitro | CSCNS(=O)(=O)C[N+](=O)[O-] | CSCNS(=O)(=O)[CH][N+](=O)[O-] + [H] | 415 |
| ethyl | CCCS(=O)(=O)NCSC | CC[CH]S(=O)(=O)NCSC + [H] | 415 |
| acetoxy | CSCNS(=O)(=O)COC(C)=O | CSCNS(=O)(=O)[CH]OC(C)=O + [H] | 415 |
| aminomethyl | CSCNS(=O)(=O)CCN | CSCNS(=O)(=O)[CH]CN + [H] | 418 |
| benzyl | CSCNS(=O)(=O)CCc1ccccc1 | CSCNS(=O)(=O)[CH]Cc1ccccc1 + [H] | 418 |
| methyl | CCS(=O)(=O)NCSC | C[CH]S(=O)(=O)NCSC + [H] | 419 |
| isopropyl | CSCNS(=O)(=O)CC(C)C | CSCNS(=O)(=O)[CH]C(C)C + [H] | 419 |
| tert-butyl | CSCNS(=O)(=O)CC(C)(C)C | CSCNS(=O)(=O)[CH]C(C)(C)C + [H] | 419 |
| carboxy | CSCNS(=O)(=O)CC(=O)O | CSCNS(=O)(=O)[CH]C(=O)O + [H] | 420 |
| fluoro | CSCNS(=O)(=O)CF | CSCNS(=O)(=O)[CH]F + [H] | 422 |
| hydroxymethyl | CSCNS(=O)(=O)CCO | CSCNS(=O)(=O)[CH]CO + [H] | 427 |
| methylsulfonyl | CSCNS(=O)(=O)CS(C)(=O)=O | CSCNS(=O)(=O)[CH]S(C)(=O)=O + [H] | 430 |
| trifluoromethyl | CSCNS(=O)(=O)CC(F)(F)F | CSCNS(=O)(=O)[CH]C(F)(F)F + [H] | 432 |
| H | CSCNS(C)(=O)=O | [CH2]S(=O)(=O)NCSC + [H] | 434 |

Deprotonation enthalpy

| substituent | molecule | product | deprotonation enthalpy (kJ/mol) |
| --- | --- | --- | --- |
| 4-cyanophenyl | N#Cc1ccc(CC(O)(C#N)c2cccs2)cc1 | N#Cc1ccc(CC([O-])(C#N)c2cccs2)cc1 | 1410 |
| chloro | N#CC(O)(CCl)c1cccs1 | N#CC([O-])(CCl)c1cccs1 | 1423 |
| 4-fluorophenyl | N#CC(O)(Cc1ccc(F)cc1)c1cccs1 | N#CC([O-])(Cc1ccc(F)cc1)c1cccs1 | 1432 |
| cyclobutyl | N#CC(O)(CC1CCC1)c1cccs1 | N#CC([O-])(CC1CCC1)c1cccs1 | 1451 |
| H | CC(O)(C#N)c1cccs1 | CC([O-])(C#N)c1cccs1 | 1457 |
| dimethylamino | CN(C)CC(O)(C#N)c1cccs1 | CN(C)CC([O-])(C#N)c1cccs1 | 1462 |